Computed proton affinities (isolated molecules, 298.15 K, ±0.4 kcal/mol)

O=Cc1ccon1

ion formed: atom, proton affinity (kcal/mol)
- O=Cc1cco[nH+]1: N, 195.0
- [OH+]=Cc1ccon1: O, 184.6

CO

- C[OH2+]: O, 179.9